## Bond dissociation enthalpies of c1ccc2c(Nc3ccnc4c3CCC4)ccnc2c1, computed (gas phase, 298.15 K, from a machine-learned potential, ±3 kJ/mol)

bond: radicals formed | bond dissociation enthalpy (kJ/mol)
C-N: [c]1ccnc2ccccc12 + [NH]c1ccnc2c1CCC2 | 390.0
C-N: [NH]c1ccnc2ccccc12 + [c]1ccnc2c1CCC2 | 377.4
C-H: [c]1ccc2c(Nc3ccnc4c3CCC4)ccnc2c1 + [H] (hydrogen atom) | 472.1
C-H: [c]1ccc2nccc(Nc3ccnc4c3CCC4)c2c1 + [H] (hydrogen atom) | 473.0
C-H: [c]1cccc2nccc(Nc3ccnc4c3CCC4)c12 + [H] (hydrogen atom) | 462.0
N-H: c1ccc2c([N]c3ccnc4c3CCC4)ccnc2c1 + [H] (hydrogen atom) | 367.5
C-H: [c]1cnc2c(c1Nc1ccnc3ccccc13)CCC2 + [H] (hydrogen atom) | 468.5
C-H: [c]1cc(Nc2ccnc3ccccc23)c2c(n1)CCC2 + [H] (hydrogen atom) | 451.2
C-H: [CH]1CCc2nccc(Nc3ccnc4ccccc34)c21 + [H] (hydrogen atom) | 361.4
C-H: [CH]1Cc2nccc(Nc3ccnc4ccccc34)c2C1 + [H] (hydrogen atom) | 406.1
C-H: [CH]1CCc2c(Nc3ccnc4ccccc34)ccnc21 + [H] (hydrogen atom) | 369.3
C-H: [c]1cnc2ccccc2c1Nc1ccnc2c1CCC2 + [H] (hydrogen atom) | 468.5
C-H: [c]1cc(Nc2ccnc3c2CCC3)c2ccccc2n1 + [H] (hydrogen atom) | 443.5
C-H: [c]1cccc2c(Nc3ccnc4c3CCC4)ccnc12 + [H] (hydrogen atom) | 480.9